Computed tautomeric equilibria (gas phase, 298.15 K, machine-learned potential, ±0.4 kcal/mol):

tautomer A: tautomer B, ΔH (A to B) (kcal/mol), ΔG (A to B) (kcal/mol)
C=CC=CC=C[N+](=O)[O-]: C=CC=CC=C=[N+]([O-])O, 42.2, 41.5